Relaxed molecules: computed positions (Å); atoms in the order of the SMILES, hydrogens last

## COC(=O)COC(=O)/C=C/C(N)=O

atom x y z
C1 -0.329 -4.011 -2.238
O2 -0.945 -2.723 -2.363
C3 -0.912 -1.983 -1.249
O4 -0.426 -2.326 -0.208
C5 -1.606 -0.662 -1.499
O6 -1.499 0.190 -0.374
C7 -0.270 0.716 -0.196
O8 0.646 0.538 -0.957
C9 -0.229 1.542 1.029
C10 0.905 2.139 1.392
C11 0.954 2.977 2.625
N12 2.181 3.490 2.900
O13 -0.022 3.191 3.317
H14 -0.426 -4.475 -3.211
H15 0.717 -3.899 -1.964
H16 -0.838 -4.598 -1.477
H17 -2.668 -0.838 -1.650
H18 -1.182 -0.199 -2.387
H19 -1.127 1.649 1.620
H20 1.794 2.014 0.787
H21 2.988 3.243 2.362
H22 2.295 4.025 3.742

Angles: C1–O2–C3 114°, O2–C3–O4 125°, O2–C3–C5 110°, O4–C3–C5 125°, C3–C5–O6 111°, C5–O6–C7 114°, O6–C7–O8 124°, O6–C7–C9 111°, O8–C7–C9 126°, C7–C9–C10 120°, C9–C10–C11 120°, C10–C11–N12 114°, C10–C11–O13 123°, N12–C11–O13 123°

## O=C(C1CC1)C(F)(F)F

atom x y z
O1 -1.142 0.913 1.147
C2 -0.514 0.754 0.130
C3 0.326 -0.417 -0.172
C4 -0.140 -1.739 0.406
C5 1.028 -1.055 1.011
C6 -0.560 1.834 -0.969
F7 0.675 2.292 -1.209
F8 -1.326 2.854 -0.635
F9 -1.023 1.309 -2.109
H10 0.826 -0.426 -1.126
H11 -1.072 -1.703 0.949
H12 0.028 -2.611 -0.205
H13 2.015 -1.446 0.824
H14 0.878 -0.561 1.958

Angles: O1–C2–C3 125°, O1–C2–C6 120°, C3–C2–C6 115°, C2–C3–C4 116°, C2–C3–C5 116°, C4–C3–C5 59°, C3–C4–C5 61°, C3–C5–C4 61°, C2–C6–F7 110°, C2–C6–F8 112°, C2–C6–F9 110°, F7–C6–F8 108°, F7–C6–F9 108°, F8–C6–F9 109°

## N#Cc1ccc(/C=C/C=C\C=C/N)cc1

atom x y z
N1 3.803 -5.871 -0.602
C2 3.331 -4.838 -0.373
C3 2.747 -3.561 -0.088
C4 1.474 -3.249 -0.577
C5 0.908 -2.019 -0.296
C6 1.591 -1.069 0.477
C7 1.036 0.241 0.805
C8 -0.121 0.759 0.344
C9 -0.601 2.061 0.732
C10 -1.747 2.641 0.303
C11 -2.701 2.083 -0.624
C12 -3.825 2.709 -1.030
N13 -4.288 3.939 -0.603
C14 2.862 -1.401 0.960
C15 3.441 -2.630 0.683
H16 0.938 -3.976 -1.169
H17 -0.081 -1.800 -0.673
H18 1.629 0.843 1.485
H19 -0.724 0.184 -0.348
H20 0.017 2.609 1.435
H21 -1.966 3.623 0.709
H22 -2.526 1.099 -1.030
H23 -4.490 2.207 -1.719
H24 -4.915 4.408 -1.230
H25 -3.614 4.561 -0.193
H26 3.402 -0.682 1.560
H27 4.423 -2.873 1.062

Angles: N1–C2–C3 180°, C2–C3–C4 120°, C2–C3–C15 120°, C4–C3–C15 120°, C3–C4–C5 120°, C4–C5–C6 121°, C5–C6–C7 123°, C5–C6–C14 118°, C7–C6–C14 119°, C6–C7–C8 126°, C7–C8–C9 123°, C8–C9–C10 126°, C9–C10–C11 127°, C10–C11–C12 124°, C11–C12–N13 127°, C6–C14–C15 121°, C3–C15–C14 120°

## C=CCCOCOCCF

atom x y z
C1 3.099 1.209 1.355
C2 2.358 0.162 0.995
C3 1.504 -0.627 1.939
C4 0.035 -0.581 1.565
O5 -0.110 -1.177 0.285
C6 -1.427 -1.172 -0.174
O7 -1.910 0.123 -0.430
C8 -1.286 0.754 -1.534
C9 -2.091 0.594 -2.795
F10 -2.065 -0.730 -3.217
H11 3.696 1.751 0.636
H12 3.133 1.547 2.383
H13 2.345 -0.155 -0.041
H14 1.821 -1.672 1.943
H15 1.620 -0.241 2.954
H16 -0.320 0.452 1.539
H17 -0.566 -1.134 2.294
H18 -2.106 -1.581 0.578
H19 -1.433 -1.780 -1.077
H20 -0.274 0.371 -1.675
H21 -1.218 1.818 -1.302
H22 -3.132 0.862 -2.623
H23 -1.673 1.207 -3.595

Angles: C1–C2–C3 124°, C2–C3–C4 112°, C3–C4–O5 108°, C4–O5–C6 113°, O5–C6–O7 113°, C6–O7–C8 114°, O7–C8–C9 112°, C8–C9–F10 110°

## C=C[C@@H](N/C=C\B(O)O)C1CCC1

atom x y z
C1 -2.459 0.628 1.044
C2 -1.249 1.150 1.235
C3 0.040 0.539 0.746
N4 -0.137 -0.714 0.049
C5 -0.275 -1.889 0.717
C6 -0.761 -3.055 0.218
B7 -1.330 -3.224 -1.193
O8 -1.808 -4.408 -1.701
O9 -1.398 -2.138 -2.039
C10 0.791 1.512 -0.143
C11 1.301 2.834 0.474
C12 2.582 2.678 -0.374
C13 2.248 1.178 -0.526
H14 -3.343 1.131 1.407
H15 -2.592 -0.313 0.527
H16 -1.147 2.093 1.763
H17 0.676 0.334 1.615
H18 -0.549 -0.678 -0.872
H19 0.080 -1.841 1.741
H20 -0.729 -3.894 0.902
H21 -1.740 -5.130 -1.077
H22 -1.783 -2.380 -2.883
H23 0.196 1.719 -1.037
H24 1.514 2.707 1.536
H25 0.699 3.730 0.337
H26 3.531 2.944 0.087
H27 2.493 3.202 -1.324
H28 2.426 0.702 -1.486
H29 2.718 0.582 0.258

Angles: C1–C2–C3 125°, C2–C3–N4 114°, C2–C3–C10 111°, N4–C3–C10 110°, C3–N4–C5 122°, N4–C5–C6 127°, C5–C6–B7 125°, C6–B7–O8 124°, C6–B7–O9 120°, O8–B7–O9 116°, C3–C10–C11 119°, C3–C10–C13 118°, C11–C10–C13 88°, C10–C11–C12 88°, C11–C12–C13 88°, C10–C13–C12 88°

## C#CCC(OC)(OC)C(C)C

atom x y z
C1 2.423 1.796 1.682
C2 1.422 1.133 1.588
C3 0.181 0.368 1.515
C4 -0.347 0.096 0.096
O5 -1.690 -0.283 0.355
C6 -2.468 -0.597 -0.786
O7 -0.300 1.229 -0.730
C8 -0.931 2.388 -0.208
C9 0.404 -0.999 -0.675
C10 1.857 -0.645 -0.970
C11 0.310 -2.355 0.016
H12 3.315 2.368 1.752
H13 -0.602 0.907 2.049
H14 0.298 -0.586 2.026
H15 -3.505 -0.570 -0.463
H16 -2.317 0.133 -1.581
H17 -2.243 -1.595 -1.168
H18 -1.938 2.165 0.145
H19 -0.985 3.098 -1.029
H20 -0.346 2.826 0.601
H21 -0.114 -1.062 -1.635
H22 2.279 -1.393 -1.642
H23 2.455 -0.639 -0.060
H24 1.941 0.331 -1.439
H25 0.923 -2.377 0.919
H26 0.689 -3.132 -0.648
H27 -0.711 -2.604 0.293

Angles: C1–C2–C3 178°, C2–C3–C4 116°, C3–C4–O5 102°, C3–C4–O7 113°, C3–C4–C9 115°, O5–C4–O7 111°, O5–C4–C9 111°, O7–C4–C9 105°, C4–O5–C6 116°, C4–O7–C8 115°, C4–C9–C10 113°, C4–C9–C11 112°, C10–C9–C11 111°